**Reaction enthalpies from bond strengths, computed (isolated molecules, 298.15 K, bond dissociation enthalpies in kJ/mol, ±3 kJ/mol)**

CSC(Cc1ccc(N)cc1)OC(C)=O + [H][H] (hydrogen) -> CC=O (acetaldehyde) + CSC(O)Cc1ccc(N)cc1
Broken: C-O in CSC(Cc1ccc(N)cc1)OC(C)=O 400, H-H in [H][H] (hydrogen) 435
Formed: C-H in CC=O (acetaldehyde) 373, O-H in CSC(O)Cc1ccc(N)cc1 432
ΔH = 835 - 805 = 30 kJ/mol